Geometry, computed (gas phase, Å, at the energy minimum)

23
C10H10FNO
H -1.2007 -2.1508 0.4166
H -0.7932 2.3807 -3.2651
N -0.3036 -1.7841 0.6859
H 0.4163 0.3107 -2.5868
H 2.5349 -0.2753 0.1744
C -0.2049 0.8331 -1.8707
O 0.0643 -3.3563 2.3197
C -1.8193 2.1657 -0.0395
C 1.6621 -0.5705 0.7513
H 1.3926 0.2539 1.4116
C -1.1367 1.0160 0.3349
H 2.2420 -1.7103 2.5585
H -1.2425 0.6342 1.3414
H -2.4564 2.6984 0.6504
C 0.4500 -2.4525 1.6123
H 0.8022 -1.3917 -1.0613
C -0.3222 0.3402 -0.5744
C 1.8459 -1.8530 1.5576
F -2.3273 3.7425 -1.7021
C 0.4565 -0.8783 -0.1569
C -1.6706 2.6307 -1.3350
H 2.4860 -2.5702 1.0405
C -0.8755 1.9873 -2.2632

Structure: O=C1CC[C@H](c2ccc(F)cc2)N1

23
C10H11NO
H -1.7795 -0.7879 -0.3863
O -1.3571 1.7008 -3.4361
C -1.0683 -1.0494 -1.1697
H 1.0644 -0.7467 -1.4202
C 1.5822 -0.7442 1.1010
H 0.5150 1.7904 -1.6566
C 0.1056 1.0361 2.6333
C 0.5553 -0.0166 0.5062
C 1.8680 -0.5907 2.4542
C 0.2204 -0.2349 -0.9448
C 1.1294 0.3001 3.2229
H 2.6692 -1.1604 2.9032
H -0.9730 1.4539 0.8238
C -0.1801 0.8788 1.2831
N -0.0973 0.9926 -1.6514
H 1.3514 0.4245 4.2730
H -0.8805 -2.1189 -1.1184
C -1.5757 -0.5658 -2.5253
H -2.6560 -0.5735 -2.6357
C -1.0375 0.8517 -2.6335
H -0.4706 1.7327 3.2258
H -1.1484 -1.1393 -3.3495
H 2.1632 -1.4333 0.5011

Structure: O=C1CC[C@H](c2ccccc2)N1

18
C7H8BrNO
C 0.1597 -0.9143 0.7902
H -1.6698 0.6060 -0.7223
N 0.2988 0.9073 -1.3897
C -0.6948 -0.1172 1.6737
C -0.5477 -1.2221 -0.5290
C -0.8881 0.0624 -1.2583
C 1.4610 -0.1745 0.4756
H -2.0105 1.1735 2.9935
H 0.1105 -1.8378 -1.1438
H -1.2498 -0.1551 -2.2609
H 2.1542 -0.8599 -0.0162
H 0.4028 -1.8483 1.2988
Br 0.0268 2.4128 -2.4359
H 1.9416 0.1987 1.3758
C -1.3979 0.5715 2.3696
C 1.3011 1.0199 -0.4501
H -1.4693 -1.7760 -0.3552
O 2.0714 1.9530 -0.4160

Structure: C#C[C@H]1CCN(Br)C(=O)C1